**Geometry of CC(=O)[C@H]1CC[C@@H](S)C[C@@H]1Cl, C8H13ClOS, calculated (isolated molecules, Å, at the energy minimum)**

24
CC(=O)[C@H]1CC[C@@H](S)C[C@@H]1Cl
C 1.45 -1.86 1.68
C 0.16 -1.12 1.43
O -0.91 -1.68 1.49
C 0.27 0.37 1.11
C 1.23 0.63 -0.06
C 0.65 0.13 -1.38
C -0.69 0.81 -1.66
S -1.40 0.30 -3.26
C -1.67 0.57 -0.52
C -1.10 0.97 0.84
Cl -0.98 2.76 0.94
H 1.90 -2.11 0.72
H 2.16 -1.25 2.23
H 1.23 -2.78 2.22
H 0.69 0.83 2.01
H 1.41 1.70 -0.12
H 2.20 0.16 0.13
H 1.34 0.32 -2.20
H 0.49 -0.95 -1.34
H -0.53 1.88 -1.78
H -1.57 -0.98 -2.94
H -1.91 -0.49 -0.46
H -2.60 1.11 -0.70
H -1.80 0.69 1.62

Rotational constants (GHz): 0.940, 0.653, 0.485